Proton affinities (computed, gas phase, 298.15 K, ±0.5 kcal/mol)

**COC(=O)C(Br)CC(F)F**

ion formed: atom | proton affinity (kcal/mol)
COC(=[OH+])C(Br)CC(F)F: O | 194.1
C[OH+]C(=O)C(Br)CC(F)F: O | 174.6

**COC(=O)C(Br)CC1CCC1**

COC(=[OH+])C(Br)CC1CCC1: O | 200.0
C[OH+]C(=O)C(Br)CC1CCC1: O | 180.2

**COC(=O)C(Br)CC1CO1**

COC(=[OH+])C(Br)CC1CO1: O | 210.1
COC(=O)C(Br)CC1C[OH+]1: O | 209.2

**COC(=O)C(C)Br**

COC(=[OH+])C(C)Br: O | 196.4
C[OH+]C(=O)C(C)Br: O | 177.5

**COCC(Br)C1CCC1**

C[OH+]CC(Br)C1CCC1: O | 198.1

**COCC(Br)CCC(=O)O**

C[OH+]CC(Br)CCC(=O)O: O | 209.7
COCC(Br)CCC(O)=[OH+]: O | 205.1

**COCC(Br)Cc1ccc(N)cc1**

COCC(Br)Cc1ccc([NH3+])cc1: N | 212.9
C[OH+]CC(Br)Cc1ccc(N)cc1: O | 204.9

**COCC(C)Br**

C[OH+]CC(C)Br: O | 195.4